# Effects of one substituent, computed (isolated molecules, 298.15 K, machine-learned potential, ±2 kJ/mol)

## Bond dissociation enthalpy

substituent: molecule, product, bond dissociation enthalpy (kJ/mol)
isopropyl: CC(C)c1ccc(C(F)(F)F)cn1, CC(C)c1c[c]c(C(F)(F)F)cn1 + [H], 474.4
methoxy: COc1ccc(C(F)(F)F)cn1, COc1c[c]c(C(F)(F)F)cn1 + [H], 475.9
carbamoyl: NC(=O)c1ccc(C(F)(F)F)cn1, NC(=O)c1c[c]c(C(F)(F)F)cn1 + [H], 476.7
methylsulfonyl: CS(=O)(=O)c1ccc(C(F)(F)F)cn1, CS(=O)(=O)c1c[c]c(C(F)(F)F)cn1 + [H], 476.9
cyano: N#Cc1ccc(C(F)(F)F)cn1, N#Cc1c[c]c(C(F)(F)F)cn1 + [H], 478.7

phenoxy: O=C(O)C(COc1ccccc1)C(F)F, O=[C]C(COc1ccccc1)C(F)F + [OH], 460.8
methoxycarbonyl: COC(=O)CC(C(=O)O)C(F)F, COC(=O)CC([C]=O)C(F)F + [OH], 461.5
4-cyanophenyl: N#Cc1ccc(CC(C(=O)O)C(F)F)cc1, N#Cc1ccc(CC([C]=O)C(F)F)cc1 + [OH], 462.1
4-nitrophenyl: O=C(O)C(Cc1ccc([N+](=O)[O-])cc1)C(F)F, O=[C]C(Cc1ccc([N+](=O)[O-])cc1)C(F)F + [OH], 462.1
acetamido: CC(=O)NCC(C(=O)O)C(F)F, CC(=O)NCC([C]=O)C(F)F + [OH], 463.0

## Deprotonation enthalpy

substituent: molecule, product, deprotonation enthalpy (kJ/mol)
formyl: O=CCS, O=CC[S-], 1432.6
dihydroxyboryl: OB(O)CS, OB(O)C[S-], 1443.8
trimethylsilyl: C[Si](C)(C)CS, C[Si](C)(C)C[S-], 1468.8
isopropenyl: C=C(C)CS, C=C(C)C[S-], 1473.6
methyl: CCS, CC[S-], 1488.5